Conformers, computed (isolated molecules, atoms numbered as in the SMILES, hydrogens last, from a machine-learned potential, ±0.1 kcal/mol)

CO[C@H](N[C@H]1C[C@@H]2[C@@H](O)S[C@@H]2CCO1)n1ccc(N)n1:

conformer,shape,relative energy (kcal/mol)
1,C1-O2-C3-N4 -172°; O2-C3-N4-C5 175°; C3-N4-C5-C6 176°; C7-C8-O9-H31 177°; O2-C3-N15-C16 63°,0.00
2,C1-O2-C3-N4 -67°; O2-C3-N4-C5 177°; C3-N4-C5-C6 102°; C7-C8-O9-H31 -140°; O2-C3-N15-C16 46°,1.58
3,C1-O2-C3-N4 -178°; O2-C3-N4-C5 51°; C3-N4-C5-C6 59°; C7-C8-O9-H31 167°; O2-C3-N15-C16 -111°,2.74
4,C1-O2-C3-N4 -170°; O2-C3-N4-C5 58°; C3-N4-C5-C6 60°; C7-C8-O9-H31 169°; O2-C3-N15-C16 50°,3.63
5,C1-O2-C3-N4 -170°; O2-C3-N4-C5 56°; C3-N4-C5-C6 73°; C7-C8-O9-H31 56°; O2-C3-N15-C16 46°,4.45

CO[C@H](N[C@H]1CCCCN1)n1cncn1:

conformer,shape,relative energy (kcal/mol)
1,C1-O2-C3-N4 53°; O2-C3-N4-C5 158°; C3-N4-C5-C6 169°; O2-C3-N11-C12 -76°; N4 on C5 axial,0.00
2,C1-O2-C3-N4 -164°; O2-C3-N4-C5 -38°; C3-N4-C5-C6 173°; O2-C3-N11-C12 33°; N4 on C5 axial,1.81
3,C1-O2-C3-N4 -76°; O2-C3-N4-C5 -45°; C3-N4-C5-C6 -57°; O2-C3-N11-C12 -6°; N4 on C5 equatorial,2.97
4,C1-O2-C3-N4 68°; O2-C3-N4-C5 153°; C3-N4-C5-C6 -64°; O2-C3-N11-C12 -88°; N4 on C5 equatorial,3.85
5,C1-O2-C3-N4 62°; O2-C3-N4-C5 158°; C3-N4-C5-C6 83°; O2-C3-N11-C12 -99°; N4 on C5 axial,4.15

CO[C@H](N[C@@H]1CCc2ccc3ccccc3c21)[C@]12CC[C@H](F)[C@H]1N2:

conformer,shape,relative energy (kcal/mol)
1,C1-O2-C3-N4 -81°; O2-C3-N4-C5 -57°; C3-N4-C5-C6 -114°; O2-C3-C18-C19 -174°; hydrogen bond N24-H···O2 2.19 Å,0.00
2,C1-O2-C3-N4 -63°; O2-C3-N4-C5 143°; C3-N4-C5-C6 -75°; O2-C3-C18-C19 -167°; hydrogen bond N24-H···O2 2.15 Å,0.20
3,C1-O2-C3-N4 -157°; O2-C3-N4-C5 62°; C3-N4-C5-C6 177°; O2-C3-C18-C19 -157°; hydrogen bond N24-H···O2 2.29 Å,1.23
4,C1-O2-C3-N4 67°; O2-C3-N4-C5 70°; C3-N4-C5-C6 -95°; O2-C3-C18-C19 -56°,1.59
5,C1-O2-C3-N4 -64°; O2-C3-N4-C5 135°; C3-N4-C5-C6 72°; O2-C3-C18-C19 -51°,3.16

CO[C@H](NCN(CF)c1nnco1)c1[nH]nnc1SC:

conformer,shape,relative energy (kcal/mol)
1,C1-O2-C3-N4 -172°; O2-C3-N4-C5 55°; C3-N4-C5-N6 51°; N4-C5-N6-C7 -132°; C5-N6-C7-F8 -77°,0.00
2,C1-O2-C3-N4 -172°; O2-C3-N4-C5 160°; C3-N4-C5-N6 97°; N4-C5-N6-C7 66°; C5-N6-C7-F8 -87°,0.74
3,C1-O2-C3-N4 -71°; O2-C3-N4-C5 -60°; C3-N4-C5-N6 65°; N4-C5-N6-C7 -104°; C5-N6-C7-F8 -88°,0.85
4,C1-O2-C3-N4 -161°; O2-C3-N4-C5 73°; C3-N4-C5-N6 71°; N4-C5-N6-C7 68°; C5-N6-C7-F8 -76°,1.63
5,C1-O2-C3-N4 -173°; O2-C3-N4-C5 180°; C3-N4-C5-N6 -60°; N4-C5-N6-C7 102°; C5-N6-C7-F8 -85°,3.60

CO[C@H](NN)C(=O)N[C@](N)(SC)c1ncno1:

conformer,shape,relative energy (kcal/mol)
1,C1-O2-C3-N4 -65°; O2-C3-N4-N5 -76°; C3-N4-N5-H23 -88°; O2-C3-C6-O7 172°; C3-C6-N8-C9 170°,0.00
2,C1-O2-C3-N4 -69°; O2-C3-N4-N5 170°; C3-N4-N5-H23 35°; O2-C3-C6-O7 -180°; C3-C6-N8-C9 173°; hydrogen bond N5-H···O7 2.18 Å; hydrogen bond N10-H···O7 2.19 Å,0.05
3,C1-O2-C3-N4 -66°; O2-C3-N4-N5 -72°; C3-N4-N5-H23 -40°; O2-C3-C6-O7 176°; C3-C6-N8-C9 170°,0.37
4,C1-O2-C3-N4 -156°; O2-C3-N4-N5 58°; C3-N4-N5-H23 86°; O2-C3-C6-O7 -24°; C3-C6-N8-C9 175°; hydrogen bond N10-H···O7 2.14 Å,0.42
5,C1-O2-C3-N4 -166°; O2-C3-N4-N5 58°; C3-N4-N5-H23 86°; O2-C3-C6-O7 -140°; C3-C6-N8-C9 -174°,2.69

CO[C@H](NN)C(=O)N[C@@](N)(SC)c1ncno1:

conformer,shape,relative energy (kcal/mol)
1,C1-O2-C3-N4 -69°; O2-C3-N4-N5 159°; C3-N4-N5-H23 83°; O2-C3-C6-O7 152°; C3-C6-N8-C9 177°,0.00
2,C1-O2-C3-N4 62°; O2-C3-N4-N5 53°; C3-N4-N5-H23 -26°; O2-C3-C6-O7 -19°; C3-C6-N8-C9 -178°; hydrogen bond N10-H···O7 2.21 Å,2.22
3,C1-O2-C3-N4 -155°; O2-C3-N4-N5 67°; C3-N4-N5-H23 -78°; O2-C3-C6-O7 -24°; C3-C6-N8-C9 -177°; hydrogen bond N10-H···O7 2.10 Å,2.41
4,C1-O2-C3-N4 49°; O2-C3-N4-N5 79°; C3-N4-N5-H23 -52°; O2-C3-C6-O7 158°; C3-C6-N8-C9 -174°; hydrogen bond N10-H···O7 2.16 Å,2.98
5,C1-O2-C3-N4 -161°; O2-C3-N4-N5 72°; C3-N4-N5-H23 38°; O2-C3-C6-O7 -163°; C3-C6-N8-C9 164°,3.31